Conformers (calculated, gas phase, atoms numbered as in the SMILES, hydrogens last, ±0.1 kcal/mol)

**C#CCN(Cc1ccccc1)C(=O)O**

conformer: shape | relative energy (kcal/mol)
1: C2-C3-N4-C5 -68°; C3-N4-C5-C6 -72°; N4-C5-C6-C7 -68°; C3-N4-C12-O13 175°; N4-C12-O14-H25 -180° | 0.00
2: C2-C3-N4-C5 67°; C3-N4-C5-C6 68°; N4-C5-C6-C7 -110°; C3-N4-C12-O13 -177°; N4-C12-O14-H25 -180° | 0.02
3: C2-C3-N4-C5 -69°; C3-N4-C5-C6 -69°; N4-C5-C6-C7 -65°; C3-N4-C12-O13 180°; N4-C12-O14-H25 179° | 0.03
4: C2-C3-N4-C5 62°; C3-N4-C5-C6 68°; N4-C5-C6-C7 -112°; C3-N4-C12-O13 5°; N4-C12-O14-H25 -178° | 0.09
5: C2-C3-N4-C5 -60°; C3-N4-C5-C6 -67°; N4-C5-C6-C7 102°; C3-N4-C12-O13 -7°; N4-C12-O14-H25 178° | 0.09

**C#CCN(NC(C)=O)C(=O)O**

1: C2-C3-N4-N5 -64°; C3-N4-N5-C6 -81°; N4-N5-C6-C7 -175°; C3-N4-C9-O10 -16°; N4-C9-O11-H19 179° | 0.00
2: C2-C3-N4-N5 65°; C3-N4-N5-C6 86°; N4-N5-C6-C7 166°; C3-N4-C9-O10 -165°; N4-C9-O11-H19 177° | 0.43
3: C2-C3-N4-N5 -66°; C3-N4-N5-C6 -84°; N4-N5-C6-C7 -169°; C3-N4-C9-O10 165°; N4-C9-O11-H19 -177° | 0.49
4: C2-C3-N4-N5 -64°; C3-N4-N5-C6 -83°; N4-N5-C6-C7 -170°; C3-N4-C9-O10 164°; N4-C9-O11-H19 -177° | 0.52
5: C2-C3-N4-N5 -64°; C3-N4-N5-C6 -120°; N4-N5-C6-C7 15°; C3-N4-C9-O10 15°; N4-C9-O11-H19 -178° | 1.09

**C#CCN(OC(F)(F)F)C(=O)O**

1: C2-C3-N4-O5 -61°; C3-N4-O5-C6 -110°; N4-O5-C6-F7 61°; C3-N4-C10-O11 29°; N4-C10-O12-H16 -176° | 0.00
2: C2-C3-N4-O5 64°; C3-N4-O5-C6 113°; N4-O5-C6-F7 59°; C3-N4-C10-O11 148°; N4-C10-O12-H16 -176° | 0.81
3: C2-C3-N4-O5 -58°; C3-N4-O5-C6 -108°; N4-O5-C6-F7 178°; C3-N4-C10-O11 38°; N4-C10-O12-H16 10°; hydrogen bond O12-H···O5 1.98 Å | 1.71
4: C2-C3-N4-O5 76°; C3-N4-O5-C6 -121°; N4-O5-C6-F7 -60°; C3-N4-C10-O11 33°; N4-C10-O12-H16 -175° | 1.83

**C#CN(C(=O)O)C1CC1**

1: C2-N3-C4-O5 -173°; N3-C4-O6-H11 -180°; C2-N3-C7-C8 -121° | 0.00
2: C2-N3-C4-O5 -6°; N3-C4-O6-H11 180°; C2-N3-C7-C8 47° | 0.96
3: C2-N3-C4-O5 174°; N3-C4-O6-H11 1°; C2-N3-C7-C8 119° | 1.71
4: C2-N3-C4-O5 -180°; N3-C4-O6-H11 -180°; C2-N3-C7-C8 142° | 3.01
5: C2-N3-C4-O5 180°; N3-C4-O6-H11 0°; C2-N3-C7-C8 -142° | 4.67

**C#CN(C(=O)O)C1CCC1**

1: C2-N3-C4-O5 -176°; N3-C4-O6-H12 180°; C2-N3-C7-C8 -117° | 0.00
2: C2-N3-C4-O5 0°; N3-C4-O6-H12 -180°; C2-N3-C7-C8 -53° | 0.18
3: C2-N3-C4-O5 180°; N3-C4-O6-H12 -180°; C2-N3-C7-C8 -125° | 0.43
4: C2-N3-C4-O5 180°; N3-C4-O6-H12 -180°; C2-N3-C7-C8 -103° | 1.58
5: C2-N3-C4-O5 -180°; N3-C4-O6-H12 0°; C2-N3-C7-C8 125° | 2.04

**C#CN(C(=O)O)P(C)C**

1: C2-N3-C4-O5 -180°; N3-C4-O6-H11 -180°; C2-N3-P7-C8 -50° | 0.00
2: C2-N3-C4-O5 0°; N3-C4-O6-H11 180°; C2-N3-P7-C8 -51° | 0.34
3: C2-N3-C4-O5 -180°; N3-C4-O6-H11 -180°; C2-N3-P7-C8 -129° | 0.79
4: C2-N3-C4-O5 0°; N3-C4-O6-H11 0°; C2-N3-P7-C8 -52° | 1.46